Computed enthalpies of isomers (gas phase, 298.15 K):

**C10H17F3N2O (±0.3 kcal/mol)**

isomer: ΔH relative to the lowest isomer listed (kcal/mol)
CN(C)[C@@H]1C[C@@H](/C=C/C(F)(F)F)NCCO1: 0.0
CN(C)[C@@H]1C[C@H](/C=C/C(F)(F)F)NCCO1: 0.2
CN(C)[C@@H]1C[C@@H](/C=C\C(F)(F)F)NCCO1: 2.0
CN(C)[C@@H]1C[C@H](/C=C\C(F)(F)F)NCCO1: 2.6

**C13H12ClN5OS (±0.9 kcal/mol)**

CNCCCC(=O)c1cnc2cc(Cl)c3nsnc3c2n1: 0.0
COc1cc(C)c([C@@H](C)c2cnsn2)c2nnc(Cl)nc12: 26.8
C#CN(C)c1cccc(C(=O)N(CC)c2nnns2)c1Cl: 67.8

**C5H8N2O3 (±0.2 kcal/mol)**

C=CC/C(C[N+](=O)[O-])=N\O: 0.0
C=CC/C(C[N+](=O)[O-])=N/O: 0.5

**C19H18S (±0.9 kcal/mol)**

c1ccc2c(c1)ccc1ccc(C[C@@H]3CCSC3)cc12: 0.0
c1ccc2cc3cc(SC4CCCC4)ccc3cc2c1: 9.8

**C10H17NO (±0.2 kcal/mol)**

C=C[C@@H](CC(C)=O)N/C=C\CC: 0.0
C=C[C@@H](CC(C)=O)N/C=C/CC: 0.4

**C6H11NO (±0.18 kcal/mol)**

CO[N@@]1C[C@@H]1C1CC1: 0.0
CO[N@@]1C[C@H]1C1CC1: 2.0

**C5H11NOSi (±0.18 kcal/mol)**

CC(=O)N/C(C)=C\[SiH3]: 0.0
CC(=O)N/C(C)=C/[SiH3]: 0.4

**C6H8N4O4S (±0.2 kcal/mol)**

O=C(O[C@@H]1CO[C@H](NO)C1)c1nnsn1: 0.0
O=C(O[C@@H]1CO[C@@H](NO)C1)c1nnsn1: 0.4